Computed forces (±0.009 eV/Å), one bond to hydrogen stretched or pressed. Atoms in the order of the SMILES, hydrogens last

molecule	bond	relaxed length (Å)	length (Å)	force on H, away from its neighbour (eV/Å)	energy above the relaxed shape (eV)
CC(=O)O/C=C\C(=O)OCC1CCC1	C10–H20	1.087	1.000	3.746	0.150